Reaction thermochemistry (calculated, isolated molecules, 298.15 K, ±3 kJ/mol)

reaction: ΔH (kJ/mol)
- CCNC(=O)NC(C)C + water (O) ⇌ CC(C)NC(=O)O + ethylamine (CCN): 14.8